## Electron affinities of radicals (calculated, gas phase, 298.15 K, machine-learned potential, ±0.6 kcal/mol)

{"radical": "[CH2]C(=O)Oc1cccc(N(C)C)c1S(C)(=O)=O", "anion": "[CH2-]C(=O)Oc1cccc(N(C)C)c1S(C)(=O)=O", "electron_affinity_kcal_per_mol": 51.0}
{"radical": "[CH2]C(=O)Oc1cccc(O)c1-c1ccccc1", "anion": "[CH2-]C(=O)Oc1cccc(O)c1-c1ccccc1", "electron_affinity_kcal_per_mol": 52.0}
{"radical": "[CH2]S(=O)(=O)c1c(OC(C)=O)cccc1N(C)C", "anion": "[CH2-]S(=O)(=O)c1c(OC(C)=O)cccc1N(C)C", "electron_affinity_kcal_per_mol": 54.3}
{"radical": "[CH2]C(=O)Oc1cccc([N+](=O)[O-])c1C(C)(C)C", "anion": "[CH2-]C(=O)Oc1cccc([N+](=O)[O-])c1C(C)(C)C", "electron_affinity_kcal_per_mol": 60.7}
{"radical": "[CH2]C(=O)Oc1cccc([N+](=O)[O-])c1N", "anion": "[CH2-]C(=O)Oc1cccc([N+](=O)[O-])c1N", "electron_affinity_kcal_per_mol": 61.2}
{"radical": "CC(=O)Oc1cccc([O])c1-c1ccccc1", "anion": "CC(=O)Oc1cccc([O-])c1-c1ccccc1", "electron_affinity_kcal_per_mol": 62.6}
{"radical": "[CH2]S(=O)(=O)c1cccc(OC(C)=O)c1[N+](=O)[O-]", "anion": "[CH2-]S(=O)(=O)c1cccc(OC(C)=O)c1[N+](=O)[O-]", "electron_affinity_kcal_per_mol": 63.4}
{"radical": "[CH2]C(=O)Oc1cccc(F)c1O", "anion": "[CH2-]C(=O)Oc1cccc(F)c1O", "electron_affinity_kcal_per_mol": 64.4}
{"radical": "CC(=O)Oc1cccc(F)c1[O]", "anion": "CC(=O)Oc1cccc(F)c1[O-]", "electron_affinity_kcal_per_mol": 64.5}
{"radical": "[CH2]C(=O)Oc1cccc(S)c1C(N)=O", "anion": "[CH2-]C(=O)Oc1cccc(S)c1C(N)=O", "electron_affinity_kcal_per_mol": 64.7}
{"radical": "[CH2]C(=O)Oc1cccc(S(C)(=O)=O)c1[N+](=O)[O-]", "anion": "[CH2-]C(=O)Oc1cccc(S(C)(=O)=O)c1[N+](=O)[O-]", "electron_affinity_kcal_per_mol": 65.7}
{"radical": "CC(=O)Oc1cccc([N+](=O)[O-])c1[NH]", "anion": "CC(=O)Oc1cccc([N+](=O)[O-])c1[NH-]", "electron_affinity_kcal_per_mol": 68.3}
{"radical": "[CH2]C(=O)c1c(C=O)cccc1CO", "anion": "[CH2-]C(=O)c1c(C=O)cccc1CO", "electron_affinity_kcal_per_mol": 70.7}
{"radical": "CC(=O)Oc1cccc([S])c1C(N)=O", "anion": "CC(=O)Oc1cccc([S-])c1C(N)=O", "electron_affinity_kcal_per_mol": 71.2}